## Geometry (computed, isolated molecules, Å, at the energy minimum)

### CO/C(COC(C)=O)=N/CC1CCC1, C10H17NO3

Rotational constants (GHz): 1.581, 0.305, 0.289

31
CO/C(COC(C)=O)=N/CC1CCC1 C10H17NO3
H -0.641 1.593 1.434
H 4.619 0.333 -2.348
H 0.854 2.119 -0.645
H 3.960 1.004 -3.861
C 1.346 -2.205 -0.253
H 1.786 1.869 0.844
O 1.658 1.088 -2.722
H 4.619 2.074 -2.595
C 0.976 0.088 -0.016
H -2.550 -0.195 3.397
H -2.497 -1.249 -0.180
O 1.859 -0.876 -0.322
C 1.572 1.471 -0.147
H -4.545 -0.949 2.083
C -1.090 0.930 0.685
H -3.056 1.265 1.449
H 2.173 -2.848 -0.533
C -3.588 -1.317 1.716
C -2.406 -0.587 2.392
H -1.502 -1.193 2.360
C -3.191 -0.632 0.389
H 0.513 -2.323 -0.941
C -2.412 0.414 1.216
C 4.067 1.158 -2.793
N -0.199 -0.176 0.368
H -1.277 1.532 -0.212
C 2.712 1.232 -2.161
H -3.593 -2.404 1.742
O 2.813 1.487 -0.839
H -3.985 -0.275 -0.263
H 1.004 -2.430 0.755

### CO/C(COC(C)=O)=N/CNC(C)=O, C8H14N2O4

Rotational constants (GHz): 0.693, 0.563, 0.352

28
CO/C(COC(C)=O)=N/CNC(C)=O C8H14N2O4
C 2.155 -1.216 -2.640
H 1.462 -1.716 -3.312
H 2.716 1.485 0.261
H 0.460 -1.123 0.954
O -3.002 0.599 0.617
H -0.515 0.128 2.472
H 2.993 2.840 1.387
H -0.372 -2.663 0.673
O 0.121 1.356 0.931
C -1.803 0.008 0.745
C -0.932 0.777 1.705
H 2.302 -0.191 -2.972
O 2.372 -0.729 -0.314
H 3.118 -1.719 -2.675
H -0.101 -2.008 -1.781
H 1.834 2.998 0.037
H -4.811 0.567 -0.255
C 1.179 1.787 1.663
C -3.911 -0.037 -0.280
H -3.493 -0.068 -1.283
O 1.209 1.710 2.862
H -4.116 -1.054 0.045
N 0.450 -1.719 -0.992
C -0.216 -1.655 0.288
C 2.257 2.326 0.779
C 1.680 -1.189 -1.208
H -1.514 1.557 2.188
N -1.522 -1.051 0.106